# Calculated proton affinities (gas phase, 298.15 K, ±2 kJ/mol)

## CN(C)c1cc(C(N)=O)ccc1C(C)(C)C

ion formed: atom, proton affinity (kJ/mol)
- C[NH+](C)c1cc(C(N)=O)ccc1C(C)(C)C: N, 961.6
- CN(C)c1cc(C(N)=[OH+])ccc1C(C)(C)C: O, 908.0

## CN(C)c1cc(O)ccc1S(C)(=O)=O

- C[NH+](C)c1cc(O)ccc1S(C)(=O)=O: N, 961.8
- CN(C)c1cc([OH2+])ccc1S(C)(=O)=O: O, 721.6

## CN(C)c1ccc(C#N)c(O)c1

- C[NH+](C)c1ccc(C#N)c(O)c1: N, 898.8
- CN(C)c1ccc(C#[NH+])c(O)c1: N, 878.5
- CN(C)c1ccc(C#N)c([OH2+])c1: O, 746.3